Calculated positions (Å) and forces (eV/Å, ±0.009), distorted molecules. Atoms in the order of the SMILES, hydrogens last

C=C[C@@H](CC(=O)O)O/C=C\c1ccc(OC)cc1:

Energy above the relaxed shape: 3.249 eV

C1: at (1.606, -2.609, 1.515); force (-1.261, -3.670, 2.517)
C2: at (2.791, -2.280, 1.082); force (0.438, -1.262, 0.356)
C3: at (3.021, -1.103, 0.328); force (1.186, 4.271, -2.536)
C4: at (3.440, -1.272, -1.146); force (-2.134, -9.487, 3.197)
C5: at (3.792, -0.158, -1.792); force (4.248, 8.361, -5.713)
O6: at (4.528, 0.802, -1.485); force (-1.756, -2.344, 0.857)
O7: at (3.421, -0.168, -3.135); force (-0.063, 0.406, -0.070)
O8: at (1.948, -0.203, 0.118); force (-2.513, 0.930, 2.423)
C9: at (1.549, 0.561, 1.313); force (5.619, -2.557, -2.278)
C10: at (0.389, 1.066, 1.487); force (-3.090, 3.052, 2.643)
C11: at (-0.891, 0.998, 0.822); force (1.760, -2.731, -3.568)
C12: at (-2.047, 1.524, 1.299); force (5.264, 2.631, 6.534)
C13: at (-3.191, 1.480, 0.755); force (-7.661, 0.202, -3.248)
C14: at (-3.348, 0.824, -0.495); force (0.439, -0.201, -0.226)
O15: at (-4.521, 0.750, -1.181); force (2.518, -1.328, -0.534)
C16: at (-5.619, 1.253, -0.599); force (-3.119, 1.334, -2.195)
C17: at (-2.249, 0.219, -1.110); force (2.114, 1.032, 3.161)
C18: at (-0.964, 0.286, -0.426); force (-4.575, 1.961, 1.102)
H19: at (0.757, -2.005, 1.385); force (-0.899, 0.739, -0.288)
H20: at (1.401, -3.611, 2.141); force (0.692, 2.412, -1.555)
H21: at (3.644, -2.908, 1.243); force (0.336, -0.282, 0.126)
H22: at (3.795, -0.418, 0.709); force (0.402, -0.681, 0.581)
H23: at (2.595, -1.891, -1.705); force (1.597, 1.542, 1.071)
H24: at (4.293, -2.064, -1.090); force (-0.949, 1.540, -0.545)
H25: at (3.801, 0.633, -3.612); force (-0.504, -1.365, 1.458)
H26: at (2.482, 0.736, 1.931); force (-1.532, -0.017, -0.509)
H27: at (0.358, 1.773, 2.361); force (0.124, -0.859, -0.646)
H28: at (-1.930, 2.092, 2.314); force (-0.332, -1.022, -1.811)
H29: at (-4.088, 2.001, 1.221); force (1.340, -0.860, -0.662)
H30: at (-5.928, 0.808, 0.303); force (0.004, -0.463, 1.438)
H31: at (-6.432, 1.035, -1.349); force (0.514, 0.206, 0.836)
H32: at (-5.568, 2.336, -0.579); force (-0.066, 0.317, 0.630)
H33: at (-2.334, -0.311, -1.999); force (-0.293, -0.690, -1.484)
H34: at (-0.129, -0.106, -0.853); force (2.154, -1.117, -1.069)

C=Cc1cc(CN)on1:

Energy above the relaxed shape: 3.268 eV

C1: at (2.209, 1.553, 2.181); force (-5.888, -0.683, -3.032)
C2: at (0.915, 1.791, 1.792); force (-0.291, -0.432, -0.298)
C3: at (0.089, 0.987, 0.763); force (8.245, -1.076, 1.537)
C4: at (0.617, -0.087, -0.090); force (-10.790, 4.636, -0.590)
C5: at (-0.502, -0.280, -0.913); force (3.572, -1.376, 2.416)
C6: at (-0.802, -1.402, -1.805); force (5.185, 8.405, -6.162)
N7: at (-1.763, -2.182, -1.585); force (-7.649, -7.581, 4.728)
O8: at (-1.468, 0.511, -0.587); force (-1.307, 2.223, 0.190)
N9: at (-0.983, 1.454, 0.421); force (-5.859, 0.681, -1.431)
H10: at (2.710, 2.052, 2.852); force (2.215, 2.994, 3.393)
H11: at (2.628, 0.688, 1.868); force (1.456, -2.459, -1.236)
H12: at (0.260, 2.598, 2.148); force (0.847, -0.042, 0.149)
H13: at (1.461, -0.437, 0.005); force (8.210, -3.968, 0.480)
H14: at (-0.961, -0.847, -2.870); force (-0.117, -0.830, 1.809)
H15: at (0.097, -1.838, -2.113); force (1.575, -1.256, 0.294)
H16: at (-1.617, -2.684, -0.668); force (0.175, 0.048, -1.331)
H17: at (-2.691, -1.829, -1.348); force (0.421, 0.713, -0.920)